Electron affinities of radicals, calculated (isolated molecules, 298.15 K, ±2 kJ/mol)

| radical | anion | electron affinity (kJ/mol) |
| --- | --- | --- |
| [O]N1CCOC(c2ccccc2)C1 | [O-]N1CCOC(c2ccccc2)C1 | 85 |
| C=C(OC)C1([N]C)CC1 | C=C(OC)C1([N-]C)CC1 | 94 |
| CO[C](N)C(=O)OCC(C)C | CO[C-](N)C(=O)OCC(C)C | 96 |
| N#C[C]1CCN(Br)C1 | N#C[C-]1CCN(Br)C1 | 156 |
| O=C(Nc1ccccc1)[C]1CCOCO1 | O=C(Nc1ccccc1)[C-]1CCOCO1 | 159 |
| COC([NH])C(=O)OCC(C)C | COC([NH-])C(=O)OCC(C)C | 168 |
| COC(=O)[CH]OCOCC(F)(F)F | COC(=O)[CH-]OCOCC(F)(F)F | 175 |
| COc1ccc(C2[CH]C(=O)C=CC2)cc1 | COc1ccc(C2[CH-]C(=O)C=CC2)cc1 | 177 |
| [CH2]C(=O)c1ccc2cccc(C(F)(F)F)c2c1 | [CH2-]C(=O)c1ccc2cccc(C(F)(F)F)c2c1 | 221 |
| O=C([N]c1ccccc1)C1CCOCO1 | O=C([N-]c1ccccc1)C1CCOCO1 | 284 |
| CN(C)COC([O])=O | CN(C)COC(=O)[O-] | 350 |
| [O]P(=O)(O)Cc1cccs1 | O=P([O-])(O)Cc1cccs1 | 429 |